# Bond strengths, calculated (isolated molecules, 298.15 K, some bonds left out, ±2 kJ/mol)

## CSC1CN(Cl)CCO1

| bond | radicals formed | bond dissociation enthalpy (kJ/mol) |
| --- | --- | --- |
| C-S | [CH3] + [S]C1CN(Cl)CCO1 | 311 |
| C-S | C[S] + ClN1C[CH]OCC1 | 299 |
| Cl-N | CSC1C[N]CCO1 + [Cl] | 243 |
| C-H | [CH2]SC1CN(Cl)CCO1 + [H] | 395 |
| C-H | CS[C]1CN(Cl)CCO1 + [H] | 388 |
| C-H | CSC1CN(Cl)C[CH]O1 + [H] | 410 |

## CC(N)c1ccc(C(F)(F)F)cc1

| bond | radicals formed | bond dissociation enthalpy (kJ/mol) |
| --- | --- | --- |
| C-C | [CH3] + N[CH]c1ccc(C(F)(F)F)cc1 | 296 |
| C-N | C[CH]c1ccc(C(F)(F)F)cc1 + [NH2] | 311 |
| C-C | C[CH]N + FC(F)(F)c1cc[c]cc1 | 404 |
| C-C | CC(N)c1cc[c]cc1 + F[C](F)F | 465 |
| C-F | CC(N)c1ccc([C](F)F)cc1 + [F] | 501 |
| C-H | [CH2]C(N)c1ccc(C(F)(F)F)cc1 + [H] | 428 |
| C-H | C[C](N)c1ccc(C(F)(F)F)cc1 + [H] | 334 |
| N-H | CC([NH])c1ccc(C(F)(F)F)cc1 + [H] | 424 |
| C-H | CC(N)c1[c]cc(C(F)(F)F)cc1 + [H] | 473 |
| C-H | CC(N)c1c[c]c(C(F)(F)F)cc1 + [H] | 477 |